## Isomers (computed, gas phase, 298.15 K, ±1.3 kJ/mol)

### C19H21N3O2

{"isomer": "CC(=O)c1cccc(C(=O)/C=C(/CN)[C@H]2CCc3nc[nH]c3C2)c1", "delta_h_relative_to_the_lowest_isomer_listed_kj_per_mol": 0.0}
{"isomer": "CC(=O)c1cccc(C(=O)/C=C(\\CN)[C@H]2CCc3nc[nH]c3C2)c1", "delta_h_relative_to_the_lowest_isomer_listed_kj_per_mol": 5.2}

### C11H7BrClF3N4

{"isomer": "Cc1ncc(Br)c(/C=C/[C@H]2[N@@](C(F)(F)F)[C@@]2(Cl)C#N)n1", "delta_h_relative_to_the_lowest_isomer_listed_kj_per_mol": 10.6}
{"isomer": "Cc1ncc(Br)c(/C=C\\[C@H]2[N@](C(F)(F)F)[C@]2(Cl)C#N)n1", "delta_h_relative_to_the_lowest_isomer_listed_kj_per_mol": 0.0}
{"isomer": "Cc1ncc(Br)c(/C=C/[C@H]2[N@@](C(F)(F)F)[C@]2(Cl)C#N)n1", "delta_h_relative_to_the_lowest_isomer_listed_kj_per_mol": 17.0}
{"isomer": "Cc1ncc(Br)c(/C=C/[C@H]2[N@](C(F)(F)F)[C@]2(Cl)C#N)n1", "delta_h_relative_to_the_lowest_isomer_listed_kj_per_mol": 1.7}